Electron affinities of radicals (computed, gas phase, 298.15 K, ±0.5 kcal/mol)

radical: anion, electron affinity (kcal/mol)
CC(=O)OC1CO[C](C=O)C1: CC(=O)OC1CO[C-](C=O)C1, 31.0
[CH2]C(=O)OC1COC(N(C)C)C1: [CH2-]C(=O)OC1COC(N(C)C)C1, 44.7
[CH2]C(=O)OC1COC(C=[N+]=[N-])C1: [CH2-]C(=O)OC1COC(C=[N+]=[N-])C1, 47.5
[CH2]C(=O)OC1COC(C=O)C1: [CH2-]C(=O)OC1COC(C=O)C1, 49.6